## Reaction enthalpies from bond strengths (computed, isolated molecules, 298.15 K, bond dissociation enthalpies in kcal/mol, machine-learned potential, ±0.5 kcal/mol)

O=C(O)c1nccc(O)n1 + C → CC(=O)O + Oc1ccncn1: ΔH 1.5 kcal/mol
  broken: C-C in O=C(O)c1nccc(O)n1 99.7, C-H in C 104.7
  formed: C-C in CC(=O)O 93.8, C-H in Oc1ccncn1 109.1

O=Cc1ccnc(CO)n1 + O → OCc1nccc(O)n1 + C=O: ΔH 5.4 kcal/mol
  broken: C-C in O=Cc1ccnc(CO)n1 91.6, O-H in O 118.6
  formed: C-O in OCc1nccc(O)n1 116.7, C-H in C=O 88.1

O=Cc1ccnc(Cl)n1 + CCl → Cc1nccc(C=O)n1 + ClCl: ΔH 15.7 kcal/mol
  broken: C-Cl in O=Cc1ccnc(Cl)n1 93.4, C-Cl in CCl 83.6
  formed: C-C in Cc1nccc(C=O)n1 103.5, Cl-Cl in ClCl 57.8

O=Cc1ccnc(F)n1 + CCl → CC=O + Fc1nccc(Cl)n1: ΔH -1.0 kcal/mol
  broken: C-C in O=Cc1ccnc(F)n1 92.4, C-Cl in CCl 83.6
  formed: C-C in CC=O 84.4, C-Cl in Fc1nccc(Cl)n1 92.6